Calculated bonds broken and formed (gas phase, 298.15 K, bond dissociation enthalpies in kcal/mol, machine-learned potential, ±0.4 kcal/mol)

[O-][O+]=CCO + N (ammonia) -> NO (hydroxylamine) + CC=[O+][O-]: ΔH 35.1 kcal/mol
  broken: O-C in [O-][O+]=CCO 60.2, N-H in N (ammonia) 107.2
  formed: O-N in NO (hydroxylamine) 63.6, C-H in CC=[O+][O-] 68.7